A distorted molecule: calculated positions (nm) and forces (kJ/mol/nm, ±9); atoms in the order of the SMILES, hydrogens last

# C=CC=C=COC(C)=O

Energy above the relaxed shape: 105.3 kJ/mol

| atom | x (nm) | y (nm) | z (nm) | Fx (kJ/mol/nm) | Fy (kJ/mol/nm) | Fz (kJ/mol/nm) |
| --- | --- | --- | --- | --- | --- | --- |
| C1 | -0.2289 | -0.3296 | 0.1366 | -2444 | -1411 | 342 |
| C2 | -0.1662 | -0.2431 | 0.0649 | 838 | 2846 | -3933 |
| C3 | -0.0414 | -0.1829 | 0.1013 | 2252 | 2004 | 596 |
| C4 | 0.0275 | -0.0848 | 0.0379 | 781 | -335 | -2034 |
| C5 | 0.1009 | -0.0032 | -0.0471 | -3868 | -3670 | 4259 |
| O6 | 0.0719 | 0.1264 | -0.0323 | 1050 | 1506 | -1351 |
| C7 | 0.1465 | 0.2034 | -0.1188 | -1966 | 2908 | 2189 |
| C8 | 0.1079 | 0.3477 | -0.0931 | 2822 | 1364 | 1484 |
| O9 | 0.2280 | 0.1677 | -0.1944 | 1495 | -1420 | -1482 |
| H10 | -0.1880 | -0.3556 | 0.2287 | 460 | -630 | 1414 |
| H11 | -0.3273 | -0.3687 | 0.1095 | 483 | 37 | 54 |
| H12 | -0.1997 | -0.2020 | -0.0359 | -66 | -892 | 1322 |
| H13 | -0.0005 | -0.2038 | 0.2007 | -175 | -304 | -154 |
| H14 | 0.1710 | -0.0381 | -0.1149 | 1152 | -294 | -1035 |
| H15 | 0.1677 | 0.4190 | -0.1553 | -231 | -935 | 334 |
| H16 | 0.1366 | 0.3785 | 0.0189 | -1100 | -850 | -2278 |
| H17 | 0.0084 | 0.3667 | -0.1203 | -1483 | 78 | 275 |